**Bond dissociation enthalpies, calculated (isolated molecules, 298.15 K, machine-learned potential, ±1.9 kJ/mol)**

C=CCC(=N)OCC#N

bond: radicals formed; bond dissociation enthalpy (kJ/mol)
C-C: [CH2]OC(=N)CC=C + [C]#N; 483
C-H: [CH]=CCC(=N)OCC#N + [H] (hydrogen atom); 467
C-H: C=[C]CC(=N)OCC#N + [H] (hydrogen atom); 455
C-O: C=CC[C]=N + N#CC[O]; 422
N-H: C=CCC(=[N])OCC#N + [H] (hydrogen atom); 421
C-C: [CH]=C (vinyl radical) + [CH2]C(=N)OCC#N; 397
C-H: C=CCC(=N)O[CH]C#N + [H] (hydrogen atom); 377
C-H: C=C[CH]C(=N)OCC#N + [H] (hydrogen atom); 357
C-C: [CH2]C=C (allyl radical) + N#CCO[C]=N; 343
C-O: C=CCC(=N)[O] + [CH2]C#N; 292

C=CCCC(=N)OC

C-H: [CH]=CCCC(=N)OC + [H] (hydrogen atom); 465
C-H: C=[C]CCC(=N)OC + [H] (hydrogen atom); 452
C-C: [CH]=C (vinyl radical) + [CH2]CC(=N)OC; 419
C-H: [CH2]OC(=N)CCC=C + [H] (hydrogen atom); 415
N-H: C=CCCC(=[N])OC + [H] (hydrogen atom); 410
C-O: C=CCC[C]=N + C[O] (methoxy radical); 409
C-C: [CH2]CC=C + CO[C]=N; 395
C-H: C=CC[CH]C(=N)OC + [H] (hydrogen atom); 389
C-H: C=C[CH]CC(=N)OC + [H] (hydrogen atom); 360
C-O: C=CCCC(=N)[O] + [CH3] (methyl radical); 327
C-C: [CH2]C=C (allyl radical) + [CH2]C(=N)OC; 288

C=CCCOC(C)=N

C-H: [CH]=CCCOC(C)=N + [H] (hydrogen atom); 465
C-H: C=[C]CCOC(C)=N + [H] (hydrogen atom); 452
C-C: [CH]=C (vinyl radical) + [CH2]COC(C)=N; 422
N-H: C=CCCOC(C)=[N] + [H] (hydrogen atom); 410
C-H: C=CC[CH]OC(C)=N + [H] (hydrogen atom); 410
C-O: C=CCC[O] + C[C]=N; 410
C-H: [CH2]C(=N)OCCC=C + [H] (hydrogen atom); 403
C-C: C=CCCO[C]=N + [CH3] (methyl radical); 398
C-H: C=C[CH]COC(C)=N + [H] (hydrogen atom); 361
C-O: [CH2]CC=C + CC(=N)[O]; 336
C-C: [CH2]C=C (allyl radical) + [CH2]OC(C)=N; 312

C=CCOC(=N)CBr

C-H: [CH]=CCOC(=N)CBr + [H] (hydrogen atom); 466
C-H: C=[C]COC(=N)CBr + [H] (hydrogen atom); 458
C-O: C=CC[O] + N=[C]CBr; 418
N-H: C=CCOC(=[N])CBr + [H] (hydrogen atom); 418
C-C: [CH]=C (vinyl radical) + [CH2]OC(=N)CBr; 417
C-H: C=CCOC(=N)[CH]Br + [H] (hydrogen atom); 389
C-C: C=CCO[C]=N + [CH2]Br; 386
C-H: C=C[CH]OC(=N)CBr + [H] (hydrogen atom); 349
C-O: [CH2]C=C (allyl radical) + N=C([O])CBr; 282
C-Br: [CH2]C(=N)OCC=C + [Br] (bromine atom); 264

CC#CCC(=N)OC

C-C: [CH3] (methyl radical) + [C]#CCC(=N)OC; 528
C-C: [C]#CC + [CH2]C(=N)OC; 497
C-O: CC#CC[C]=N + C[O] (methoxy radical); 423
N-H: CC#CCC(=[N])OC + [H] (hydrogen atom); 423
C-H: [CH2]OC(=N)CC#CC + [H] (hydrogen atom); 415
C-H: [CH2]C#CCC(=N)OC + [H] (hydrogen atom); 383
C-H: CC#C[CH]C(=N)OC + [H] (hydrogen atom); 354
C-C: [CH2]C#CC + CO[C]=N; 349
C-O: CC#CCC(=N)[O] + [CH3] (methyl radical); 338

CC#CCC(=N)OCC

C-C: [CH3] (methyl radical) + [C]#CCC(=N)OCC; 528
C-C: [C]#CC + [CH2]C(=N)OCC; 497
C-H: [CH2]COC(=N)CC#CC + [H] (hydrogen atom); 429
C-O: CC#CC[C]=N + CC[O]; 423
N-H: CC#CCC(=[N])OCC + [H] (hydrogen atom); 421
C-H: CC#CCC(=N)O[CH]C + [H] (hydrogen atom); 409
C-H: [CH2]C#CCC(=N)OCC + [H] (hydrogen atom); 382
C-C: [CH2]OC(=N)CC#CC + [CH3] (methyl radical); 377
C-H: CC#C[CH]C(=N)OCC + [H] (hydrogen atom); 354
C-C: [CH2]C#CC + CCO[C]=N; 348
C-O: CC#CCC(=N)[O] + [CH2]C (ethyl radical); 346

CC#CCOC(C)=N

C-C: [CH3] (methyl radical) + [C]#CCOC(C)=N; 528
C-C: [C]#CC + [CH2]OC(C)=N; 506
N-H: CC#CCOC(C)=[N] + [H] (hydrogen atom); 412
C-O: CC#CC[O] + C[C]=N; 411
C-H: [CH2]C(=N)OCC#CC + [H] (hydrogen atom); 403
C-C: CC#CCO[C]=N + [CH3] (methyl radical); 399
C-H: [CH2]C#CCOC(C)=N + [H] (hydrogen atom); 381
C-H: CC#C[CH]OC(C)=N + [H] (hydrogen atom); 365
C-O: [CH2]C#CC + CC(=N)[O]; 276

CC(=N)OCB(O)O

B-O: CC(=N)OC[B]O + [OH] (hydroxyl radical); 645
O-H: CC(=N)OCB([O])O + [H] (hydrogen atom); 495
C-B: [CH2]OC(C)=N + O[B]O; 433
N-H: CC(=[N])OCB(O)O + [H] (hydrogen atom); 417
C-H: [CH2]C(=N)OCB(O)O + [H] (hydrogen atom); 405
C-O: C[C]=N + [O]CB(O)O; 404
C-C: [CH3] (methyl radical) + N=[C]OCB(O)O; 403
C-H: CC(=N)O[CH]B(O)O + [H] (hydrogen atom); 386
C-O: CC(=N)[O] + [CH2]B(O)O; 319